Enthalpies of isomers of C7H11BrFN5 (computed, gas phase, 298.15 K, ±0.01 eV)

| isomer | enthalpy above the lowest of these (eV) |
| --- | --- |
| C[C@H](CBr)n1nnnc1/C(=C/N)CF | 0.244 |
| C[C@H](CBr)n1nnnc1/C(=C\N)CF | 0.000 |